**Calculated bond lengths and angles (gas phase, atoms numbered as in the SMILES, hydrogens last)**

**C#C/C(CC(=O)OC)=N/C**

| bond | length (Å) |
| --- | --- |
| C1#C2 | 1.206 |
| C2-C3 | 1.440 |
| C3-C4 | 1.526 |
| C4-C5 | 1.510 |
| C5=O6 | 1.204 |
| C5-O7 | 1.338 |
| O7-C8 | 1.434 |
| C3=N9 | 1.274 |
| N9-C10 | 1.450 |

| angle | value (degrees) |
| --- | --- |
| C1-C2-C3 | 176.8 |
| C2-C3-C4 | 115.1 |
| C2-C3-N9 | 118.0 |
| C4-C3-N9 | 126.9 |
| C3-C4-C5 | 110.4 |
| C4-C5-O6 | 124.8 |
| C4-C5-O7 | 111.2 |
| O6-C5-O7 | 123.9 |
| C5-O7-C8 | 114.4 |
| C3-N9-C10 | 120.4 |

**C#C/C(CC(C)(C)C)=N/C**

| bond | length (Å) |
| --- | --- |
| C1#C2 | 1.207 |
| C2-C3 | 1.445 |
| C3-C4 | 1.514 |
| C4-C5 | 1.545 |
| C5-C6 | 1.527 |
| C5-C7 | 1.527 |
| C5-C8 | 1.527 |
| C3=N9 | 1.279 |
| N9-C10 | 1.447 |

| angle | value (degrees) |
| --- | --- |
| C1-C2-C3 | 176.9 |
| C2-C3-C4 | 115.2 |
| C2-C3-N9 | 116.1 |
| C4-C3-N9 | 128.7 |
| C3-C4-C5 | 115.3 |
| C4-C5-C6 | 110.7 |
| C4-C5-C7 | 111.2 |
| C4-C5-C8 | 107.3 |
| C6-C5-C7 | 109.2 |
| C6-C5-C8 | 109.2 |
| C7-C5-C8 | 109.1 |
| C3-N9-C10 | 121.1 |